**Computed enthalpies of isomers (isolated molecules, 298.15 K)**

C8H12O2 (±0.2 kcal/mol):

isomer: ΔH relative to the lowest isomer listed (kcal/mol)
CC(=O)[C@@H]1CCC[C@H]1C=O: 0.0
CC(=O)[C@@H]1CCC[C@@H]1C=O: 2.2

C11H18O2 (±0.6 kcal/mol):

CC(=O)[C@@H]1CCC[C@@H]2CCOC[C@H]21: 0.0
CC(=O)CC(=O)/C=C/CC(C)(C)C: 8.0
COC(=O)[C@@H]1CCC[C@H](C2CC2)C1: 9.1
COC(=O)[C@@H]1CCCC[C@H]2CC[C@H]21: 10.8
COC(=O)[C@@H]1CCCCC[C@H]2C[C@H]21: 14.8
C=C[C@@H](OC/C=C/OC)C1CCC1: 69.5

C8H10F3N3O (±0.7 kcal/mol):

CC(C)(C)c1cnnc(OC(F)(F)F)n1: 0.0
COc1cc2c([nH]1)N[C@@H](C(F)(F)F)NC2: 3.4
CC(C)(C)c1ncnnc1OC(F)(F)F: 3.8

C8H13NO2 (±0.2 kcal/mol):

C=C(/C=C/OC(C)=O)N(C)C: 0.0
C=C(/C=C\OC(C)=O)N(C)C: 1.0

C4H7FS (±0.16 kcal/mol):

FC/C=C/CS: 0.0
FC/C=C\CS: 1.9

C5H7NO2 (±0.18 kcal/mol):

O=C[C@@H]1N[C@H]1[C@@H]1CO1: 0.0
O=C[C@@H]1N[C@H]1[C@H]1CO1: 0.4
O=C[C@@H]1N[C@@H]1[C@H]1CO1: 1.6
O=C[C@@H]1N[C@@H]1[C@@H]1CO1: 1.9

C8H10O4 (±0.2 kcal/mol):

CC(=O)OC/C=C/C(=O)CC=O: 0.0
CC(=O)OC/C=C\C(=O)CC=O: 1.7

C7H8FN (±0.19 kcal/mol):

N#C/C=C\[C@@H]1C[C@H]1CF: 0.0
N#C/C=C\[C@@H]1C[C@@H]1CF: 1.0
N#C/C=C/[C@@H]1C[C@H]1CF: 1.7
N#C/C=C/[C@@H]1C[C@@H]1CF: 2.1